Isomers of C12H14OS (computed, gas phase, 298.15 K, ±0.2 kcal/mol):

isomer: enthalpy above the lowest of these (kcal/mol)
- CS[C@@H](C=O)/C=C\Cc1ccccc1: 0.7
- CS[C@@H](C=O)/C=C/Cc1ccccc1: 0.0